**Computed geometry (gas phase, Å, at the energy minimum)**

CS[C@@H]1SC[C@@H](S(N)(=O)=O)[C@@H]1O[C@@H]1CCCC[C@@H]1CCO, C13H25NO4S3:

46
CS[C@@H]1SC[C@@H](S(N)(=O)=O)[C@@H]1O[C@@H]1CCCC[C@@H]1CCO C13H25NO4S3
C 3.213 0.770 -1.689
H 2.004 3.442 1.118
S 0.398 -0.995 -2.717
S -2.369 0.079 -2.048
H 0.674 3.097 3.200
H 2.355 0.892 -3.411
H -0.166 -1.800 0.172
H 0.428 2.759 0.753
C 1.387 2.550 1.236
N -4.130 -1.909 1.742
H 1.954 -0.404 2.647
H -1.464 -2.137 -1.806
C -2.922 0.193 -0.314
C 0.991 -0.191 2.174
O -3.302 -2.874 -0.386
O 0.037 0.249 -0.039
H 1.310 1.722 -1.472
H -0.549 -2.848 -3.938
C -0.235 -1.835 -4.181
C -2.051 -0.747 0.524
H -0.662 1.164 2.462
C 1.257 0.093 0.699
C 0.331 0.987 2.883
C 2.057 1.384 0.508
H 2.130 2.116 3.207
H -2.776 1.215 0.027
H 3.031 1.206 0.982
C -0.713 -0.932 -0.204
H 0.584 -1.877 -4.895
H 1.806 -0.750 0.265
C 2.277 1.722 -0.965
H -4.985 -2.217 1.304
C -1.059 -1.133 -1.676
O -1.916 -3.052 1.680
H 0.391 -1.098 2.277
H 0.193 0.752 3.939
H -1.062 -1.281 -4.618
H 4.236 0.898 -1.335
C 1.163 2.252 2.713
H 2.682 2.733 -1.046
O 3.249 1.026 -3.084
H -3.977 -0.057 -0.237
H 2.928 -0.269 -1.506
S -2.819 -2.325 0.842
H -1.868 -0.339 1.517
H -4.039 -2.230 2.695

Rotational constants (GHz): 0.308, 0.203, 0.144

CS[C@@H]1SC[C@@H](S(N)(=O)=O)[C@H]1O[C@@H]1CCCC[C@@H]1CCO, C13H25NO4S3:

46
CS[C@@H]1SC[C@@H](S(N)(=O)=O)[C@H]1O[C@@H]1CCCC[C@@H]1CCO C13H25NO4S3
H 0.791 4.832 -0.776
C 1.125 -2.007 -1.267
H -1.515 -0.676 2.187
C -0.206 3.388 0.478
H 1.106 0.758 -2.102
H 1.673 0.923 3.815
H 1.513 2.743 2.213
H -0.792 -4.179 0.839
C 0.985 2.873 -1.666
H -0.974 1.670 1.498
C -0.004 1.040 -0.278
C -0.072 -3.343 -3.419
H -0.247 4.046 1.347
H 2.084 1.266 -0.732
H 0.565 -0.523 1.986
H 0.067 2.987 -2.250
O 0.109 -0.326 0.163
C 1.122 1.416 -1.230
H 1.813 3.143 -2.321
H -0.963 1.131 -0.798
O 0.306 -0.315 2.893
H 1.967 1.259 1.413
H -0.622 -0.786 -1.705
C -0.171 -1.283 -0.847
O -2.873 -0.448 -0.268
O -3.552 -2.724 0.481
C 1.135 1.764 1.910
C 0.792 0.995 3.173
C 0.927 3.799 -0.457
H 1.881 3.757 0.077
S -2.606 -1.655 0.449
H 0.076 -3.687 -4.439
H -1.499 -2.941 -1.105
C -1.111 -2.341 -0.281
N -2.317 -1.273 1.995
H -0.077 -2.736 1.587
H 0.012 1.515 3.731
H -0.075 -4.201 -2.749
C -0.297 -3.231 0.643
H -1.158 3.498 -0.049
H 1.964 -1.363 -1.013
H -2.369 -2.076 2.604
S 1.328 -2.279 -3.041
C -0.062 1.938 0.955
S 1.237 -3.542 -0.279
H -1.017 -2.806 -3.364

Rotational constants (GHz): 0.294, 0.207, 0.164

CN(C)c1cc(S)ccc1NC(=O)c1ccns1, C12H13N3OS2:

31
CN(C)c1cc(S)ccc1NC(=O)c1ccns1 C12H13N3OS2
H -1.624 -1.537 2.848
C -0.688 -1.787 2.352
N -2.568 5.003 -1.176
H 2.394 0.757 -1.774
C 2.736 -2.189 -0.124
H 4.645 -3.293 -0.880
H -2.350 2.195 0.603
C 0.953 -0.063 -0.426
C 0.015 2.080 -1.259
C -2.152 2.983 -0.109
H -2.676 -1.398 0.676
H -0.642 -2.878 2.250
N 0.025 0.985 -0.455
C 1.521 -2.192 0.562
O 0.827 2.312 -2.139
H -3.843 4.353 0.320
H 3.979 -1.114 -1.508
C -1.714 -1.573 0.195
H -1.615 -2.645 -0.015
C -2.954 4.137 -0.256
H 0.139 -1.456 2.976
C 3.040 -1.130 -0.972
C 0.624 -1.143 0.414
H -0.681 0.897 0.261
H 1.272 -3.027 1.202
C -1.103 3.021 -0.997
S 3.829 -3.548 0.147
N -0.643 -1.097 1.072
C 2.154 -0.070 -1.128
H -1.690 -1.034 -0.750
S -1.209 4.454 -1.910

Rotational constants (GHz): 0.775, 0.162, 0.137